**Computed tautomers (isolated molecules, 298.15 K, from a machine-learned potential, ±1.4 kJ/mol)**

tautomer A: tautomer B; ΔH (A to B) (kJ/mol); ΔG (A to B) (kJ/mol); B at equilibrium (%)
C#CC(C)=NO: C#CC(C)N=O; 79; 77; <1
C#CC(CC=C)=NO: C#CC(CC=C)N=O; 77; 75; <1
C#CCC(C)=NO: C#CCC(C)N=O; 72; 70; <1
C#CCC=NO: C#CCCN=O; 61; 61; <1
C=CC(CC#CC)=NO: C=CC(CC#CC)N=O; 80; 76; <1
C=CC(CN(C)C)=NO: C=CC(CN(C)C)N=O; 83; 80; <1
C=CCCC(Br)=NO: C=CCCC(Br)N=O; 74; 72; <1
C=CCCC=NO: C=CCCCN=O; 64; 64; <1
CC#CC(C)=NO: CC#CC(C)N=O; 81; 79; <1
CC#CCC=NO: CC#CCCN=O; 61; 61; <1
C=C(O)C(C)=NO: CC(=O)C(C)N=O; 48; 44; <1
C=C(O)C(C)N=O: CC(=O)C(C)N=O; -46; -51; >99
CC(=O)C(C)=NO: CC(=O)C(C)N=O; 88; 86; <1
CC(=O)CCC=NO: CC(=O)CCCN=O; 66; 64; <1
CC(O)=CCCN=O: CC(=O)CCCN=O; -40; -44; >99
CC(O)=CCC=NO: CC(=O)CCCN=O; 30; 24; <1
C=C(O)CCC=NO: CC(=O)CCCN=O; 17; 11; 1